**Conformers of CC(=O)[C@H]1C[C@H](C#N)OC1=O (computed, isolated molecules, atoms numbered as in the SMILES, hydrogens last, machine-learned potential, ±0.4 kJ/mol)**

conformer: shape | ΔE (kJ/mol)
1: C1-C2-C4-C5 169° | 0.0
2: C1-C2-C4-C5 169° | 1.0

18
CC(=O)[C@H]1C[C@H](C#N)OC1=O conformer 1, 0.0 kJ/mol
C -0.554 -2.678 0.078
C 0.260 -1.436 0.272
O 1.468 -1.420 0.299
C -0.529 -0.130 0.421
C 0.329 1.033 0.882
C 0.834 1.599 -0.451
C 1.050 3.046 -0.421
N 1.240 4.184 -0.350
O -0.185 1.303 -1.417
C -0.977 0.292 -0.975
O -1.855 -0.172 -1.635
H -1.092 -2.897 1.001
H -1.300 -2.515 -0.700
H 0.093 -3.512 -0.174
H -1.418 -0.307 1.022
H -0.276 1.778 1.394
H 1.157 0.728 1.514
H 1.754 1.105 -0.760

18
CC(=O)[C@H]1C[C@H](C#N)OC1=O conformer 2, 1.0 kJ/mol
C 1.349 1.997 1.323
C 0.954 0.554 1.259
O 1.168 -0.240 2.144
C 0.240 0.106 -0.018
C 0.083 -1.396 -0.161
C -1.238 -1.510 -0.924
C -1.032 -1.468 -2.382
N -0.827 -1.432 -3.519
O -2.013 -0.377 -0.523
C -1.201 0.610 -0.045
O -1.627 1.671 0.290
H 2.074 2.208 0.536
H 0.473 2.618 1.138
H 1.781 2.219 2.293
H 0.739 0.556 -0.880
H -0.019 -1.840 0.827
H 0.904 -1.877 -0.684
H -1.807 -2.400 -0.672